**Conformers, computed (gas phase, atoms numbered as in the SMILES, hydrogens last, from a machine-learned potential, ±0.004 eV)**

FC(F)[C@H]1CN[C@@H]2CCC[C@H]2C1:

conformer: shape | energy above the lowest (eV)
- 1: F1-C2-C4-C5 -60°; C2 on C4 equatorial; C8 on C7 equatorial; C10 on C11 equatorial | 0.000
- 2: F1-C2-C4-C5 -59°; C2 on C4 equatorial; C8 on C7 equatorial; C10 on C11 equatorial | 0.039
- 3: F1-C2-C4-C5 56° | 0.271

FC(F)[C@H]1CN[C@@H]2CCC[C@@H]2C1:

- 1: F1-C2-C4-C5 60°; C2 on C4 equatorial; C8 on C7 equatorial; C10 on C11 axial | 0.000
- 2: F1-C2-C4-C5 60°; C2 on C4 equatorial; C8 on C7 equatorial; C10 on C11 axial | 0.063
- 3: F1-C2-C4-C5 174° | 0.159
- 4: F1-C2-C4-C5 57° | 0.182
- 5: F1-C2-C4-C5 57° | 0.214

FC(F)[C@H]1CNC[C@H]2CNCC[C@H]21:

- 1: F1-C2-C4-C5 -179°; C2 on C4 equatorial; C9 on C8 equatorial; C12 on C13 axial; C7 on C8 axial; C4 on C13 equatorial | 0.000
- 2: F1-C2-C4-C5 69°; C2 on C4 equatorial; C9 on C8 equatorial; C12 on C13 axial; C7 on C8 axial; C4 on C13 equatorial | 0.041
- 3: F1-C2-C4-C5 60° | 0.153
- 4: F1-C2-C4-C5 -51° | 0.247
- 5: F1-C2-C4-C5 166° | 0.266